Computed reaction energies (isolated molecules, 298.15 K, machine-learned potential, ±0.7 kcal/mol):

{"reaction": "CS(=O)(=O)CC(=O)NCF + C ⇌ CCS(C)(=O)=O + O=CNCF", "type": "exchange of groups with methane", "delta_h_kcal_per_mol": 8.9, "gibbs_energy_of_reaction_kcal_per_mol": 6.1}
{"reaction": "CS(=O)(=O)CC(=O)NCF + ClCl ⇌ CS(=O)(=O)CC(=O)NC(F)Cl + Cl", "type": "chlorination of a saturated carbon", "delta_h_kcal_per_mol": -28.1, "gibbs_energy_of_reaction_kcal_per_mol": -27.4}
{"reaction": "COC(=O)COCC#N + O ⇌ CO + N#CCOCC(=O)O", "type": "hydrolysis of the C(=O)-O bond", "delta_h_kcal_per_mol": 5.3, "gibbs_energy_of_reaction_kcal_per_mol": 4.0}
{"reaction": "COC(=O)COCC#N + O ⇌ COC(=O)COCC(N)=O", "type": "addition of water to the C≡N bond", "delta_h_kcal_per_mol": -21.5, "gibbs_energy_of_reaction_kcal_per_mol": -9.9}
{"reaction": "NCC1CCC(C(N)=O)C([N+](=O)[O-])C1 + C ⇌ CC1CCC(C(N)=O)C([N+](=O)[O-])C1 + CN", "type": "exchange of groups with methane", "delta_h_kcal_per_mol": 4.5, "gibbs_energy_of_reaction_kcal_per_mol": 2.6}
{"reaction": "NCC1CCC(C(N)=O)C([N+](=O)[O-])C1 + ClCl ⇌ NCC1CCC(C(N)=O)C(Cl)([N+](=O)[O-])C1 + Cl", "type": "chlorination of a saturated carbon", "delta_h_kcal_per_mol": -24.4, "gibbs_energy_of_reaction_kcal_per_mol": -23.3}
{"reaction": "O=[N+]([O-])c1ccc(C2C=CCCC2CO)cc1 + ClCl ⇌ O=[N+]([O-])c1ccc(C2C=CCCC2CO)cc1Cl + Cl", "type": "chlorination of the aromatic ring", "delta_h_kcal_per_mol": -22.4, "gibbs_energy_of_reaction_kcal_per_mol": -21.8}
{"reaction": "O=[N+]([O-])c1ccc(C2C=CCCC2CO)cc1 + Cl ⇌ O=[N+]([O-])c1ccc(C2CC(Cl)CCC2CO)cc1", "type": "addition of hydrogen chloride to the C=C bond", "delta_h_kcal_per_mol": -16.0, "gibbs_energy_of_reaction_kcal_per_mol": -4.9}